Bond lengths and angles of C#C[C@@H]1CCC[C@@H]2CCS[C@H](C(=O)OC)[C@H]2O1 (computed, gas phase, atoms numbered as in the SMILES, hydrogens last)

bond,length (Å)
C1#C2,1.205
C2-C3,1.468
C3-C4,1.529
C4-C5,1.526
C5-C6,1.526
C6-C7,1.530
C7-C8,1.531
C8-C9,1.517
C9-S10,1.802
S10-C11,1.810
C11-C12,1.512
C12=O13,1.203
C12-O14,1.337
O14-C15,1.432
C11-C16,1.529
C16-O17,1.429
O17-C3,1.420
C16-C7,1.531
C1-H18,1.062
C3-H19,1.091
C4-H20,1.092
C4-H21,1.091
C5-H22,1.092
C5-H23,1.091
C6-H24,1.093
C6-H25,1.096
C7-H26,1.097
C8-H27,1.094
C8-H28,1.093
C9-H29,1.089
C9-H30,1.092
C11-H31,1.090
C15-H32,1.087
C15-H33,1.087
C15-H34,1.084
C16-H35,1.095

angle,value (degrees)
C1-C2-C3,177.9
C2-C3-C4,111.0
C2-C3-O17,111.7
C4-C3-O17,113.3
C3-C4-C5,112.3
C4-C5-C6,112.6
C5-C6-C7,117.7
C6-C7-C8,108.0
C6-C7-C16,113.1
C8-C7-C16,113.7
C7-C8-C9,114.0
C8-C9-S10,110.9
C9-S10-C11,95.8
S10-C11-C12,107.2